Calculated enthalpies of homolysis (gas phase, 298.15 K, machine-learned potential, ±1.8 kJ/mol)

**C#CCC(=N)CC**

| bond | radicals formed | enthalpy of homolysis (kJ/mol) |
| --- | --- | --- |
| C-C | C#C[CH2] + CC[C]=N | 317.6 |
| C-C | C#CCC([CH2])=N + methyl radical ([CH3]) | 336.8 |
| C-H | C#C[CH]C(=N)CC + hydrogen atom ([H]) | 343.6 |
| C-H | C#CCC(=N)[CH]C + hydrogen atom ([H]) | 372.7 |
| C-C | C#CC[C]=N + ethyl radical ([CH2]C) | 374.4 |
| N-H | C#CCC(=[N])CC + hydrogen atom ([H]) | 378.9 |
| C-H | C#CCC(=N)C[CH2] + hydrogen atom ([H]) | 425.0 |
| C-C | [C]#C + [CH2]C(=N)CC | 482.8 |
| C-H | [C]#CCC(=N)CC + hydrogen atom ([H]) | 558.1 |

**C#CCC(=N)CCC**

| bond | radicals formed | enthalpy of homolysis (kJ/mol) |
| --- | --- | --- |
| C-C | C#C[CH2] + CCC[C]=N | 319.1 |
| C-C | C#CCC([CH2])=N + ethyl radical ([CH2]C) | 334.4 |
| C-H | C#C[CH]C(=N)CCC + hydrogen atom ([H]) | 343.9 |
| C-C | C#CCC(=N)C[CH2] + methyl radical ([CH3]) | 376.3 |
| C-H | C#CCC(=N)[CH]CC + hydrogen atom ([H]) | 376.8 |
| C-C | C#CC[C]=N + [CH2]CC | 377.4 |
| N-H | C#CCC(=[N])CCC + hydrogen atom ([H]) | 379.0 |
| C-H | C#CCC(=N)C[CH]C + hydrogen atom ([H]) | 412.8 |
| C-H | C#CCC(=N)CC[CH2] + hydrogen atom ([H]) | 426.1 |
| C-C | [C]#C + [CH2]C(=N)CCC | 484.1 |
| C-H | [C]#CCC(=N)CCC + hydrogen atom ([H]) | 558.2 |

**C#CCC(=N)O**

| bond | radicals formed | enthalpy of homolysis (kJ/mol) |
| --- | --- | --- |
| C-C | C#C[CH2] + N=[C]O | 352.1 |
| C-H | C#C[CH]C(=N)O + hydrogen atom ([H]) | 357.2 |
| N-H | C#CCC(=[N])O + hydrogen atom ([H]) | 425.6 |
| O-H | C#CCC(=N)[O] + hydrogen atom ([H]) | 431.6 |
| C-O | C#CC[C]=N + hydroxyl radical ([OH]) | 461.5 |
| C-C | [C]#C + [CH2]C(=N)O | 495.4 |
| C-H | [C]#CCC(=N)O + hydrogen atom ([H]) | 559.9 |

**C#CCC(=N)S**

| bond | radicals formed | enthalpy of homolysis (kJ/mol) |
| --- | --- | --- |
| C-C | C#C[CH2] + N=[C]S | 313.7 |
| C-S | C#CC[C]=N + sulfanyl radical ([SH]) | 326.5 |
| C-H | C#C[CH]C(=N)S + hydrogen atom ([H]) | 352.6 |
| S-H | C#CCC(=N)[S] + hydrogen atom ([H]) | 367.5 |
| N-H | C#CCC(=[N])S + hydrogen atom ([H]) | 394.2 |
| C-C | [C]#C + [CH2]C(=N)S | 490.3 |
| C-H | [C]#CCC(=N)S + hydrogen atom ([H]) | 559.9 |